Computed effects of one substituent (gas phase, 298.15 K, machine-learned potential, ±2 kJ/mol)

Addition of methanol to the carbonyl group with CO:

substituent: molecule; product; reaction enthalpy (kJ/mol)
- methoxy: COC(=O)CCC(C)=O; COC(=O)CCC(C)(O)OC; -39
- fluoro: CC(=O)CCC(=O)F; COC(C)(O)CCC(=O)F; -37
- dimethylamino: CC(=O)CCC(=O)N(C)C; COC(C)(O)CCC(=O)N(C)C; -42
- amino: CC(=O)CCC(N)=O; COC(C)(O)CCC(N)=O; -42
- hydroxy: CC(=O)CCC(=O)O; COC(C)(O)CCC(=O)O; -29
- chloro: CC(=O)CCC(=O)Cl; COC(C)(O)CCC(=O)Cl; -36

Bond dissociation enthalpy:

substituent: molecule; product; bond dissociation enthalpy (kJ/mol)
- methyl: CC(=O)NCC(C)C(=O)O; CC(=O)NCC(C)[C]=O + [OH]; 460
- 4-cyanophenyl: CC(=O)NCC(C(=O)O)c1ccc(C#N)cc1; CC(=O)NCC([C]=O)c1ccc(C#N)cc1 + [OH]; 461
- 4-fluorophenyl: CC(=O)NCC(C(=O)O)c1ccc(F)cc1; CC(=O)NCC([C]=O)c1ccc(F)cc1 + [OH]; 460
- cyano: CC(=O)NCC(C#N)C(=O)O; CC(=O)NCC([C]=O)C#N + [OH]; 461
- difluoromethyl: CC(=O)NCC(C(=O)O)C(F)F; CC(=O)NCC([C]=O)C(F)F + [OH]; 463
- H: CC(=O)NCCC(=O)O; CC(=O)NCC[C]=O + [OH]; 461

- ethyl: CCC1C=C(CCl)C1; CC[C]1C=C(CCl)C1 + [H]; 371
- 4-cyanophenyl: N#Cc1ccc(C2C=C(CCl)C2)cc1; N#Cc1ccc([C]2C=C(CCl)C2)cc1 + [H]; 337
- aminomethyl: NCC1C=C(CCl)C1; NC[C]1C=C(CCl)C1 + [H]; 373
- H: ClCC1=CCC1; ClCC1=C[CH]C1 + [H]; 379
- formyl: O=CC1C=C(CCl)C1; O=C[C]1C=C(CCl)C1 + [H]; 349
- allyl: C=CCC1C=C(CCl)C1; C=CC[C]1C=C(CCl)C1 + [H]; 373
- mercapto: SC1C=C(CCl)C1; S[C]1C=C(CCl)C1 + [H]; 363
- dihydroxyboryl: OB(O)C1C=C(CCl)C1; OB(O)[C]1C=C(CCl)C1 + [H]; 356